Enthalpies of isomers of C9H6ClF3, calculated (isolated molecules, 298.15 K, ±0.01 eV)

{"isomer": "FC(F)(F)c1ccc(/C=C\\Cl)cc1", "delta_h_relative_to_the_lowest_isomer_listed_ev": 0.038}
{"isomer": "FC(F)(F)c1ccc(/C=C/Cl)cc1", "delta_h_relative_to_the_lowest_isomer_listed_ev": 0.000}